# Conformers, calculated (isolated molecules, atoms numbered as in the SMILES, hydrogens last, ±0.1 kcal/mol)

## C=COCC(=C)c1ccc(F)cc1

| conformer | shape | relative energy (kcal/mol) |
| --- | --- | --- |
| 1 | C1-C2-O3-C4 1°; C2-O3-C4-C5 176°; O3-C4-C5-C6 127°; C4-C5-C7-C8 154° | 0.00 |
| 2 | C1-C2-O3-C4 1°; C2-O3-C4-C5 180°; O3-C4-C5-C6 -103°; C4-C5-C7-C8 151° | 0.06 |
| 3 | C1-C2-O3-C4 0°; C2-O3-C4-C5 -180°; O3-C4-C5-C6 3°; C4-C5-C7-C8 -137° | 0.25 |
| 4 | C1-C2-O3-C4 -1°; C2-O3-C4-C5 -71°; O3-C4-C5-C6 142°; C4-C5-C7-C8 -31° | 0.41 |
| 5 | C1-C2-O3-C4 6°; C2-O3-C4-C5 -81°; O3-C4-C5-C6 -9°; C4-C5-C7-C8 33° | 0.76 |

## C=COCC(=C)c1ccc(OC)cc1

| conformer | shape | relative energy (kcal/mol) |
| --- | --- | --- |
| 1 | C1-C2-O3-C4 1°; C2-O3-C4-C5 177°; O3-C4-C5-C6 126°; C4-C5-C7-C8 -23°; C9-C10-O11-C12 0° | 0.00 |
| 2 | C1-C2-O3-C4 0°; C2-O3-C4-C5 -180°; O3-C4-C5-C6 -103°; C4-C5-C7-C8 154°; C9-C10-O11-C12 180° | 0.03 |
| 3 | C1-C2-O3-C4 1°; C2-O3-C4-C5 176°; O3-C4-C5-C6 126°; C4-C5-C7-C8 155°; C9-C10-O11-C12 0° | 0.09 |
| 4 | C1-C2-O3-C4 0°; C2-O3-C4-C5 179°; O3-C4-C5-C6 103°; C4-C5-C7-C8 28°; C9-C10-O11-C12 179° | 0.19 |
| 5 | C1-C2-O3-C4 -1°; C2-O3-C4-C5 179°; O3-C4-C5-C6 -3°; C4-C5-C7-C8 135°; C9-C10-O11-C12 -1° | 0.25 |

## C=COCC(=C)c1ccc([N+](=O)[O-])cc1

| conformer | shape | relative energy (kcal/mol) |
| --- | --- | --- |
| 1 | C1-C2-O3-C4 -1°; C2-O3-C4-C5 -176°; O3-C4-C5-C6 -129°; C4-C5-C7-C8 27°; C9-C10-N11-O12 1° | 0.00 |
| 2 | C1-C2-O3-C4 1°; C2-O3-C4-C5 180°; O3-C4-C5-C6 -102°; C4-C5-C7-C8 -28°; C9-C10-N11-O12 0° | 0.10 |
| 3 | C1-C2-O3-C4 1°; C2-O3-C4-C5 71°; O3-C4-C5-C6 -142°; C4-C5-C7-C8 31°; C9-C10-N11-O12 -179° | 0.44 |
| 4 | C1-C2-O3-C4 1°; C2-O3-C4-C5 180°; O3-C4-C5-C6 2°; C4-C5-C7-C8 -138°; C9-C10-N11-O12 -179° | 0.46 |
| 5 | C1-C2-O3-C4 -6°; C2-O3-C4-C5 81°; O3-C4-C5-C6 10°; C4-C5-C7-C8 148°; C9-C10-N11-O12 -1° | 0.94 |

## C=C(C)CB(C)C

| conformer | shape | relative energy (kcal/mol) |
| --- | --- | --- |
| 1 | C1-C2-C4-B5 103°; C2-C4-B5-C6 165° | 0.00 |
| 2 | C1-C2-C4-B5 103°; C2-C4-B5-C6 -3° | 0.09 |
| 3 | C1-C2-C4-B5 108°; C2-C4-B5-C6 161° | 0.16 |
| 4 | C1-C2-C4-B5 -85°; C2-C4-B5-C6 100° | 0.50 |
| 5 | C1-C2-C4-B5 104°; C2-C4-B5-C6 113° | 0.99 |